Distorted molecules, computed positions (Å) and forces (kJ/mol/Å, ±0.9). Atoms in the order of the SMILES, hydrogens last

CC(=O)NC(=O)/C=C/[C@@H](O)S(C)(=O)=O

Energy above the relaxed shape: 170.4 kJ/mol

25
positions, forces
C -2.938 -3.229 0.803 -209.4 16.4 66.6
C -3.177 -2.291 -0.341 278.1 70.0 122.9
O -4.178 -2.241 -0.962 -205.6 5.9 -127.7
N -2.125 -1.393 -0.664 142.0 -16.8 49.3
C -0.778 -1.299 -0.057 -453.8 -51.7 -38.2
O -0.530 -1.946 0.934 112.6 44.4 -58.3
C -0.079 -0.240 -0.741 443.5 218.8 -11.1
C 1.242 0.021 -0.338 -301.5 -136.4 -23.4
C 2.100 1.072 -0.939 209.9 -311.1 43.8
O 1.499 1.748 -1.912 -431.7 -280.0 -10.3
S 2.675 2.161 0.348 406.4 197.1 201.6
C 1.261 2.738 1.266 -49.8 -85.0 -521.2
O 3.325 3.353 -0.332 -193.3 -299.2 120.5
O 3.483 1.380 1.324 -140.8 109.8 -209.5
H -2.824 -2.724 1.772 14.1 12.1 -50.2
H -2.089 -3.844 0.664 66.2 -63.6 -19.3
H -3.901 -3.783 0.861 85.9 -6.1 -1.9
H -2.327 -0.765 -1.440 3.4 -40.4 29.9
H -0.453 0.416 -1.567 -16.4 -103.1 86.1
H 1.602 -0.643 0.461 27.3 57.5 -35.9
H 3.071 0.514 -1.342 -135.3 113.5 108.1
H 2.049 2.407 -2.097 325.6 455.1 -170.9
H 0.839 1.946 1.741 -102.1 -204.6 158.8
H 0.591 3.088 0.459 3.2 16.8 62.3
H 1.618 3.484 1.820 121.5 280.7 227.9

OC/C=C(/O)Cc1ccc(Cl)cc1

Energy above the relaxed shape: 513.2 kJ/mol

24
positions, forces
O 2.690 0.813 -0.026 512.5 212.4 -302.6
C 2.128 1.395 -1.192 280.1 817.2 761.6
C 0.932 2.141 -0.741 1.7 472.4 0.0
C -0.345 1.812 -0.938 -133.7 -58.6 225.8
O -1.438 2.420 -0.310 124.6 389.6 80.3
C -0.851 0.459 -1.309 598.7 -190.8 -136.3
C -0.720 -0.588 -0.149 -348.7 425.6 -207.4
C -1.821 -0.545 0.700 916.3 -820.5 67.1
C -1.706 -1.548 1.664 -373.6 -9.9 502.5
C -0.800 -2.558 1.889 320.6 289.3 -512.1
Cl -0.775 -3.560 3.177 -13.1 -136.7 155.6
C 0.329 -2.475 0.890 -146.3 -258.4 383.9
C 0.293 -1.442 -0.003 417.5 -322.2 -369.3
H 2.086 0.447 0.496 -399.7 -212.8 285.4
H 1.845 0.758 -1.742 -330.3 -862.3 -767.9
H 2.873 2.049 -1.674 -20.7 -39.2 42.5
H 1.094 3.296 -0.348 -27.3 -300.9 -65.7
H -1.194 3.398 0.095 -54.5 -364.4 -156.3
H -0.063 0.134 -2.192 -214.6 33.1 178.8
H -1.798 0.487 -1.686 -235.6 7.7 -92.0
H -2.530 0.019 0.767 -731.0 635.5 3.4
H -2.443 -1.515 2.629 107.5 11.3 -249.0
H 1.082 -3.326 1.044 -73.4 166.3 -87.1
H 1.064 -1.644 -0.959 -176.7 116.1 258.9

CC(=O)C/C(=C\CN)C1CC1

Energy above the relaxed shape: 110.2 kJ/mol

26
positions, forces
C -3.171 -0.888 -0.120 -4.3 28.9 -416.9
C -1.862 -0.239 -0.384 -16.9 -194.1 613.5
O -1.516 0.260 -1.356 128.2 228.7 -513.4
C -0.944 -0.241 0.871 -187.0 -119.9 245.1
C 0.492 -0.011 0.652 157.5 -155.0 32.3
C 1.044 1.189 0.519 230.7 -25.9 -75.0
C 0.322 2.451 0.418 -105.8 134.0 -27.2
N 0.191 2.981 -0.982 -152.3 -64.8 166.1
C 1.358 -1.288 0.589 -203.0 104.0 -61.7
C 1.230 -2.068 -0.748 286.1 40.2 359.7
C 2.547 -1.385 -0.243 17.8 4.9 -103.5
H -3.780 -0.660 -1.044 12.7 -30.7 127.8
H -3.001 -1.927 -0.082 19.6 -135.3 -6.1
H -3.596 -0.635 0.769 -119.7 103.8 221.9
H -1.369 0.530 1.585 29.2 -47.7 -93.0
H -1.180 -1.216 1.531 75.1 167.9 -161.2
H 2.164 1.232 0.292 -152.4 -7.1 45.5
H -0.662 2.335 0.888 -9.6 8.6 -50.0
H 0.759 3.253 1.003 44.5 0.5 5.6
H 1.107 3.144 -1.299 103.2 2.5 -81.7
H -0.286 2.263 -1.525 48.7 20.4 -10.3
H 1.308 -1.897 1.473 -3.5 -15.3 22.4
H 0.754 -1.607 -1.512 -140.3 104.8 -208.7
H 1.221 -3.105 -0.588 -21.8 -108.5 -40.9
H 2.881 -0.489 -0.777 -21.9 -42.5 15.3
H 3.361 -2.018 0.088 -14.9 -2.5 -5.6

C=CC/C=C/c1ccco1

Energy above the relaxed shape: 34.3 kJ/mol

20
positions, forces
C 0.365 -3.957 1.095 -20.2 64.7 -111.7
C 0.142 -3.016 0.160 112.8 -59.9 -37.4
C -0.928 -1.995 0.230 -105.4 82.4 54.7
C -0.386 -0.589 0.363 29.4 96.4 -2.6
C -0.597 0.409 -0.541 -57.5 -243.6 -34.2
C -0.052 1.708 -0.483 -12.8 -17.5 -48.2
C -0.097 2.740 -1.327 -214.2 135.7 -297.0
C 0.554 3.847 -0.741 91.4 65.2 44.8
C 1.060 3.355 0.430 -18.1 -4.9 -32.5
O 0.671 2.050 0.549 157.7 41.8 267.0
H -0.280 -4.058 1.934 -37.2 0.6 56.1
H 1.139 -4.683 0.975 38.8 -20.3 -0.3
H 0.832 -2.943 -0.720 -65.5 -11.5 82.2
H -1.577 -2.183 1.120 42.4 -4.5 -53.6
H -1.599 -2.020 -0.647 35.1 -11.7 21.3
H 0.225 -0.346 1.261 -46.9 -32.8 -68.2
H -1.169 0.174 -1.462 31.7 21.9 67.0
H -0.716 2.775 -2.256 79.8 -11.8 91.5
H 0.689 4.867 -1.129 -13.8 -79.7 21.2
H 1.697 3.739 1.217 -27.3 -10.6 -20.2

C#CCc1cc(C2CC2)on1

Energy above the relaxed shape: 572.2 kJ/mol

20
positions, forces
C -2.753 3.241 -0.401 -19.9 36.8 2.9
C -2.634 2.135 -0.826 7.0 -35.6 -184.1
C -2.413 0.888 -1.537 -282.6 -83.2 213.8
C -1.270 0.254 -0.895 159.4 -616.9 283.8
C 0.133 0.538 -0.396 -788.0 1167.5 -654.1
C 0.608 -0.462 0.145 -374.3 -268.2 -107.0
C 1.826 -0.577 0.505 1126.0 -121.0 541.3
C 2.009 -1.644 1.965 913.6 568.7 -335.5
C 2.581 -1.812 0.431 -238.4 -462.1 277.3
O -0.185 -1.470 0.035 -350.7 -324.6 52.3
N -1.574 -1.049 -0.498 364.9 267.6 -65.2
H -3.017 4.230 -0.263 -12.3 113.2 63.7
H -3.374 0.245 -1.266 190.7 75.7 -25.0
H -2.478 0.802 -2.597 55.1 93.9 -85.1
H 0.208 1.674 -0.658 158.7 -217.9 119.5
H 2.634 0.234 0.525 -219.3 -43.0 5.1
H 2.875 -1.065 2.713 -282.2 -182.1 -210.0
H 1.188 -1.959 2.362 -473.0 -198.2 169.2
H 2.054 -2.753 0.107 35.2 126.0 -42.0
H 3.634 -2.025 0.401 29.9 103.6 -20.8

C[Si](C)(C)[C@@H]1C(=O)N[C@H]1c1ccc(N)cc1

Energy above the relaxed shape: 181.1 kJ/mol

34
positions, forces
C -3.298 0.827 1.093 -301.9 -72.3 -37.0
Si -2.059 -0.466 1.528 2.6 78.0 -365.0
C -2.239 -1.913 0.334 97.7 43.3 203.5
C -2.122 -0.969 3.174 -132.0 110.7 372.2
C -0.428 0.355 1.174 112.1 39.4 -12.3
C -0.255 1.821 1.710 -91.9 -298.9 290.5
O -0.378 2.221 2.854 25.3 78.9 -95.0
N -0.015 2.278 0.505 16.3 123.7 -146.5
C -0.136 1.023 -0.223 -150.4 12.4 -2.1
C 1.028 0.665 -1.010 378.0 -275.0 -132.9
C 2.420 0.801 -0.552 -474.0 146.0 92.9
C 3.473 0.362 -1.242 233.0 -155.7 -203.4
C 3.375 -0.409 -2.437 -292.9 -24.5 -60.1
N 4.417 -0.890 -3.254 159.5 588.1 568.4
C 2.020 -0.665 -2.856 136.5 -46.5 -41.3
C 0.917 -0.199 -2.153 125.0 203.7 142.6
H -3.335 1.167 0.047 45.4 -15.2 21.0
H -3.252 1.708 1.720 -1.1 17.1 24.5
H -4.388 0.367 1.202 195.5 87.5 9.7
H -1.481 -2.655 0.581 10.5 -3.4 -44.1
H -3.172 -2.371 0.381 -169.4 -89.7 57.7
H -2.223 -1.569 -0.642 74.7 59.2 -202.4
H -3.081 -1.359 3.499 -30.0 -20.6 -24.9
H -1.421 -1.695 3.419 138.7 -131.7 37.8
H -1.966 -0.119 3.890 13.2 -48.5 -69.5
H 0.402 -0.296 1.451 13.8 6.5 16.9
H 0.035 3.221 0.192 10.8 59.0 -30.2
H -1.024 0.946 -0.886 26.8 38.6 35.7
H 2.463 1.372 0.376 72.5 -15.4 -18.9
H 4.461 0.537 -0.888 61.0 25.4 42.0
H 4.225 -1.579 -3.806 -136.2 -487.7 -365.4
H 5.259 -0.971 -2.690 -9.5 -27.3 -73.2
H 1.874 -1.273 -3.781 1.6 54.8 81.1
H -0.037 -0.318 -2.540 -161.1 -60.0 -72.3